Computed electron affinities of radicals (gas phase, 298.15 K, machine-learned potential, ±0.02 eV):

radical: anion, electron affinity (eV)
[NH]Cc1ccnc(C2CC2)c1: [NH-]Cc1ccnc(C2CC2)c1, 1.243
[NH]CC1COC([N+](=O)[O-])C1: [NH-]CC1COC([N+](=O)[O-])C1, 1.429
NC(=O)[C](Br)CCC1CCC1: NC(=O)[C-](Br)CCC1CCC1, 1.872
CSCOC(=O)[C](O)Br: CSCOC(=O)[C-](O)Br, 1.897
[CH2]S(=O)C=CCOC(C=C)c1ccc(C)cc1: C=CC(OCC=CS([CH2-])=O)c1ccc(C)cc1, 1.976
CC(=O)O[C](C=O)NC(=O)c1ccccc1: CC(=O)O[C-](C=O)NC(=O)c1ccccc1, 2.046
[CH2]C(=O)C(C=C)SC=C: C=CSC(C=C)C([CH2-])=O, 2.287
C=CS[C](C=C)C(C)=O: C=CS[C-](C=C)C(C)=O, 2.372
O=C[CH]CC[N+](=O)[O-]: O=C[CH-]CC[N+](=O)[O-], 2.396
[CH2]C(=O)OC(C=O)NC(=O)c1ccccc1: [CH2-]C(=O)OC(C=O)NC(=O)c1ccccc1, 2.542
C=CC=CC([NH])=O: C=CC=CC([NH-])=O, 2.989
[C]#CCC(C)CF: [C-]#CCC(C)CF, 3.085
[NH]C(=O)C(Br)CCC1CCC1: [NH-]C(=O)C(Br)CCC1CCC1, 3.239
CC(=O)OC(C=O)[N]C(=O)c1ccccc1: CC(=O)OC(C=O)[N-]C(=O)c1ccccc1, 3.647